# Computed bonds broken and formed (isolated molecules, 298.15 K, bond dissociation enthalpies in kcal/mol, from a machine-learned potential, ±0.5 kcal/mol)

COC(=O)c1ccc(S)s1 + C → Cc1ccc(S)s1 + COC=O
Broken: C-C in COC(=O)c1ccc(S)s1 111.5, C-H in C 104.7
Formed: C-C in Cc1ccc(S)s1 107.7, C-H in COC=O 99.4
ΔH = 216.2 - 207.1 = 9.1 kcal/mol

COC(=O)c1ccc(SC)s1 + N → COC(=O)c1ccc(N)s1 + CS
Broken: C-S in COC(=O)c1ccc(SC)s1 90.3, N-H in N 107.2
Formed: C-N in COC(=O)c1ccc(N)s1 105.9, S-H in CS 86.1
ΔH = 197.5 - 192.0 = 5.5 kcal/mol